**Computed geometry and vibrations (isolated molecules, Å, at the energy minimum)**

Cc1nnc([C@@](C)(/C=C/[N+](=O)[O-])c2nnon2)c2[nH]cnc12, C11H10N8O3

Frequencies (harmonic, cm-1): 31, 35, 38, 49, 65, 78, 86, 131, 146, 172, 182, 206, 218, 233, 251, 260, 286, 311, 330, 368, 401, 488, 496, 539, 558, 566, 586, 619, 624, 657, 666, 683, 686, 707, 726, 753, 788, 809, 838, 876, 898, 945, 954, 962, 985, 990, 993, 1013, 1044, 1059, 1062, 1091, 1112, 1128, 1140, 1173, 1229, 1248, 1270, 1306, 1311, 1321, 1346, 1388, 1402, 1413, 1419, 1436, 1459, 1462, 1487, 1492, 1497, 1500, 1513, 1572, 1595, 1623, 1636, 1709, 3053, 3058, 3120, 3147, 3164, 3173, 3187, 3248, 3258, 3620
Zero-point energy: 6.184 eV
Entropy at 298.15 K (vibrations below 60 cm^-1 counted as 60): 593.8 J/(mol K)
Rotational constants (GHz): 0.316, 0.266, 0.199

32
Cc1nnc([C@@](C)(/C=C/[N+](=O)[O-])c2nnon2)c2[nH]cnc12 C11H10N8O3
C 2.4021 -0.2495 -3.7048
C 1.6843 -0.3114 -2.3993
N 2.3473 -0.7745 -1.3462
N 1.7632 -0.8557 -0.1336
C 0.5128 -0.4843 0.0680
C -0.0390 -0.5950 1.4834
C 0.9531 -1.2784 2.4345
C -0.3804 0.7607 2.0540
C 0.0679 1.9101 1.5677
N -0.2638 3.1630 2.2374
O -0.9529 3.1332 3.2451
O 0.1851 4.1745 1.7150
C -1.2993 -1.4132 1.4213
N -1.3245 -2.7969 1.4402
N -2.5198 -3.1543 1.3329
O -3.3103 -2.0101 1.2359
N -2.4970 -0.9274 1.2964
C -0.2401 0.0109 -1.0066
N -1.5130 0.4952 -1.1721
C -1.6206 0.8398 -2.4930
N -0.5315 0.6269 -3.1843
C 0.3515 0.1045 -2.2603
H 3.4049 -0.6471 -3.5847
H 1.8642 -0.8215 -4.4594
H 2.4541 0.7796 -4.0583
H 1.8696 -0.6986 2.4766
H 0.5144 -1.3423 3.4298
H 1.1911 -2.2764 2.0796
H -0.9864 0.7862 2.9513
H 0.6835 2.0608 0.6965
H -2.2356 0.5437 -0.4725
H -2.5348 1.2475 -2.8904

Cc1nnc([C@@](C)(/C=C\[N+](=O)[O-])c2nnon2)c2[nH]cnc12, C11H10N8O3

Frequencies (harmonic, cm-1): 33, 48, 56, 77, 81, 97, 102, 143, 148, 163, 188, 212, 220, 245, 254, 280, 308, 319, 360, 372, 436, 470, 528, 544, 562, 598, 615, 617, 630, 656, 664, 686, 712, 720, 727, 768, 779, 807, 826, 860, 899, 914, 943, 950, 987, 993, 995, 1001, 1049, 1060, 1062, 1090, 1102, 1130, 1148, 1174, 1200, 1249, 1273, 1310, 1330, 1345, 1389, 1402, 1407, 1415, 1425, 1442, 1463, 1467, 1487, 1491, 1500, 1502, 1511, 1590, 1595, 1625, 1641, 1694, 3052, 3059, 3119, 3148, 3158, 3162, 3162, 3243, 3258, 3546
Zero-point energy: 6.204 eV
Entropy at 298.15 K (vibrations below 60 cm^-1 counted as 60): 580.5 J/(mol K)
Rotational constants (GHz): 0.511, 0.225, 0.209

32
Cc1nnc([C@@](C)(/C=C\[N+](=O)[O-])c2nnon2)c2[nH]cnc12 C11H10N8O3
C -3.7859 -2.6955 0.1380
C -2.4947 -1.9515 0.2003
N -1.5082 -2.4788 0.9155
N -0.3173 -1.8567 1.0236
C -0.0715 -0.7018 0.4319
C 1.3315 -0.1253 0.6031
C 2.1641 -0.9793 1.5796
C 2.0223 -0.2216 -0.7397
C 2.4507 0.6461 -1.6546
N 2.3139 2.0933 -1.6150
O 3.2621 2.7330 -2.0238
O 1.2596 2.5883 -1.2119
C 1.2842 1.2528 1.1854
N 2.4233 2.0168 1.3713
N 2.0737 3.0760 1.9437
O 0.7033 3.0226 2.1500
N 0.2342 1.8461 1.6595
C -1.0688 -0.1035 -0.3483
N -1.1695 1.0354 -1.0979
C -2.4347 1.0389 -1.6142
N -3.1534 0.0008 -1.2668
C -2.3032 -0.7327 -0.4650
H -3.6773 -3.6508 0.6419
H -4.0857 -2.8503 -0.8972
H -4.5752 -2.1180 0.6184
H 2.2250 -2.0030 1.2233
H 1.6844 -0.9942 2.5547
H 3.1613 -0.5514 1.6655
H 2.2527 -1.2518 -0.9891
H 3.0257 0.3423 -2.5137
H -0.4501 1.7349 -1.2198
H -2.7763 1.8389 -2.2490

NCCNC(=O)NCC(F)(F)F, C5H10F3N3O

Frequencies (harmonic, cm-1): 31, 49, 58, 98, 137, 144, 207, 260, 266, 298, 335, 377, 420, 480, 521, 535, 551, 595, 651, 681, 732, 781, 845, 863, 894, 904, 922, 1016, 1074, 1108, 1150, 1195, 1199, 1206, 1210, 1283, 1305, 1339, 1350, 1366, 1411, 1428, 1432, 1461, 1474, 1497, 1507, 1607, 1657, 1766, 3015, 3051, 3085, 3090, 3107, 3156, 3462, 3507, 3595, 3637
Zero-point energy: 4.735 eV
Entropy at 298.15 K (vibrations below 60 cm^-1 counted as 60): 462.7 J/(mol K)
Rotational constants (GHz): 1.489, 0.573, 0.468

22
NCCNC(=O)NCC(F)(F)F C5H10F3N3O
N -1.9658 0.2649 0.3600
C -1.9195 -0.5075 1.6034
C -0.4745 -0.7696 1.9948
N 0.2688 -1.4859 0.9688
C 1.1617 -0.8994 0.0974
O 2.0649 -1.5343 -0.4174
N 0.9495 0.4409 -0.1315
C 1.7085 1.0790 -1.1690
C 0.9513 1.1341 -2.4760
F -0.1861 1.8389 -2.3490
F 1.6833 1.7290 -3.4226
F 0.6097 -0.0750 -2.9201
H -2.8599 0.7225 0.2538
H -1.8638 -0.3557 -0.4336
H -2.3891 0.0804 2.3922
H -2.4561 -1.4579 1.5319
H -0.4494 -1.3624 2.9087
H 0.0209 0.1792 2.2038
H 0.5524 -2.4262 1.1820
H 0.0153 0.7913 0.0532
H 1.9581 2.1035 -0.8989
H 2.6199 0.5101 -1.3318

C#Cc1ccc([C@@H]2CO2)cc1, C10H8O

Frequencies (harmonic, cm-1): 56, 87, 123, 184, 203, 324, 353, 410, 477, 497, 534, 563, 624, 647, 663, 694, 743, 809, 845, 858, 868, 908, 972, 992, 1010, 1038, 1102, 1123, 1156, 1174, 1194, 1220, 1232, 1280, 1311, 1334, 1415, 1452, 1526, 1550, 1611, 1662, 2165, 3108, 3138, 3178, 3193, 3206, 3207, 3208, 3463
Zero-point energy: 4.010 eV
Entropy at 298.15 K (vibrations below 60 cm^-1 counted as 60): 400.3 J/(mol K)
Rotational constants (GHz): 4.171, 0.560, 0.511

19
C#Cc1ccc([C@@H]2CO2)cc1 C10H8O
C -1.9085 1.4711 -3.8302
C -1.4102 1.1349 -2.7833
C -0.8176 0.7348 -1.5443
C 0.1210 1.5551 -0.9126
C 0.6899 1.1641 0.2910
C 0.3405 -0.0490 0.8795
C 0.9811 -0.4638 2.1512
C 1.5573 -1.8026 2.3175
O 0.3074 -1.4637 2.9163
C -0.6019 -0.8645 0.2548
C -1.1761 -0.4783 -0.9462
H -2.3491 1.7655 -4.7500
H 0.3933 2.4964 -1.3673
H 1.4101 1.8087 0.7780
H 1.4010 0.3397 2.7462
H 1.4927 -2.4961 1.4881
H 2.3731 -1.9534 3.0125
H -0.8939 -1.7918 0.7277
H -1.9102 -1.1071 -1.4289

C[S@@](=O)c1cccc(/C=C/c2ccc(F)cc2)c1, C15H13FOS

Frequencies (harmonic, cm-1): 12, 34, 44, 51, 71, 119, 124, 175, 202, 235, 249, 267, 283, 328, 364, 372, 400, 420, 448, 458, 500, 503, 516, 585, 622, 646, 688, 699, 703, 725, 792, 799, 825, 838, 869, 876, 921, 927, 930, 952, 956, 975, 975, 988, 994, 1010, 1032, 1090, 1107, 1115, 1126, 1179, 1184, 1222, 1240, 1273, 1277, 1314, 1324, 1329, 1343, 1349, 1362, 1447, 1452, 1463, 1469, 1507, 1552, 1617, 1636, 1639, 1656, 1689, 3043, 3152, 3153, 3158, 3159, 3173, 3179, 3183, 3193, 3195, 3201, 3216, 3217
Zero-point energy: 6.489 eV
Entropy at 298.15 K (vibrations below 60 cm^-1 counted as 60): 546.3 J/(mol K)
Rotational constants (GHz): 0.917, 0.131, 0.117

31
C[S@@](=O)c1cccc(/C=C/c2ccc(F)cc2)c1 C15H13FOS
C -1.2310 -4.9432 -0.2833
S -1.3367 -3.8493 -1.7091
O -2.5169 -2.9840 -1.4798
C 0.1150 -2.8801 -1.3031
C 1.3901 -3.3935 -1.5336
C 2.4880 -2.6080 -1.2132
C 2.3040 -1.3312 -0.6906
C 1.0250 -0.8059 -0.4839
C 0.8945 0.5537 0.0419
C -0.2548 1.2355 0.1721
C -0.3978 2.5993 0.6831
C 0.6611 3.3233 1.2461
C 0.4800 4.6187 1.7041
C -0.7769 5.1924 1.5998
F -0.9541 6.4466 2.0448
C -1.8513 4.5140 1.0591
C -1.6503 3.2160 0.6054
C -0.0805 -1.6087 -0.7992
H -1.2929 -4.3325 0.6150
H -2.0755 -5.6251 -0.3453
H -0.2931 -5.4940 -0.3197
H 1.5200 -4.3809 -1.9576
H 3.4879 -2.9836 -1.3787
H 3.1665 -0.7232 -0.4505
H 1.8292 1.0261 0.3220
H -1.1821 0.7673 -0.1389
H 1.6387 2.8720 1.3392
H 1.2900 5.1837 2.1405
H -2.8163 4.9943 0.9982
H -2.4808 2.6695 0.1785
H -1.0987 -1.2693 -0.6633